Relaxed molecules: calculated positions (pm); atoms in the order of the SMILES, hydrogens last

| atom | x (pm) | y (pm) | z (pm) |
| --- | --- | --- | --- |
| C1 | 347.8 | -153.7 | -190.8 |
| C2 | 234.7 | -84.0 | -122.2 |
| O3 | 141.8 | -29.6 | -175.8 |
| O4 | 248.7 | -90.0 | 12.3 |
| C5 | 137.7 | -40.1 | 84.2 |
| C6 | 18.1 | -133.3 | 74.1 |
| O7 | 25.0 | -239.2 | 16.8 |
| C8 | -108.7 | -84.8 | 141.2 |
| C9 | -164.1 | 39.9 | 76.8 |
| C10 | -215.8 | 143.8 | 153.6 |
| C11 | -267.7 | 255.8 | 90.0 |
| N12 | -270.8 | 271.1 | -42.5 |
| C13 | -220.4 | 171.2 | -115.5 |
| C14 | -166.7 | 54.9 | -61.6 |
| H15 | 334.9 | -260.9 | -177.6 |
| H16 | 346.4 | -129.5 | -296.5 |
| H17 | 442.7 | -125.4 | -146.0 |
| H18 | 109.2 | 59.1 | 49.1 |
| H19 | 169.1 | -33.6 | 188.3 |
| H20 | -87.9 | -64.7 | 246.5 |
| H21 | -181.1 | -166.1 | 135.8 |
| H22 | -216.0 | 137.9 | 261.6 |
| H23 | -308.6 | 337.4 | 148.3 |
| H24 | -222.6 | 184.9 | -222.8 |
| H25 | -125.8 | -20.9 | -126.9 |

Bonds of each atom but hydrogen, with their lengths:
C1: C2 149.5, H15 108.8, H16 108.4, H17 108.7
C2: C1 149.5, O3 120.3, O4 135.4
O3: C2 120.3
O4: C2 135.4, C5 141.4
C5: O4 141.4, C6 152.0, H18 109.0, H19 108.9
C6: C5 152.0, O7 120.6, C8 151.4
O7: C6 120.6
C8: C6 151.4, C9 150.9, H20 109.2, H21 109.0
C9: C8 150.9, C10 139.2, C14 139.2
C10: C9 139.2, C11 138.9, H22 108.2
C11: C10 138.9, N12 133.4, H23 108.3
N12: C11 133.4, C13 133.6
C13: N12 133.6, C14 139.0, H24 108.2
C14: C9 139.2, C13 139.0, H25 108.1

Double bonds: C2=O3, C6=O7
Aromatic bonds: C9:C10, C9:C14, C10:C11, C11:N12, N12:C13, C13:C14

SMILES: CC(=O)OCC(=O)Cc1ccncc1

| atom | x (pm) | y (pm) | z (pm) |
| --- | --- | --- | --- |
| S1 | 73.5 | 23.6 | 225.5 |
| C2 | 34.6 | 65.5 | 55.8 |
| C3 | -85.2 | -0.4 | -13.8 |
| C4 | 15.7 | -33.8 | -124.1 |
| O5 | 125.7 | 12.0 | -41.9 |
| H6 | 59.1 | -108.5 | 210.3 |
| H7 | 33.7 | 174.6 | 53.5 |
| H8 | -122.9 | -87.1 | 39.5 |
| H9 | -167.2 | 65.7 | -39.9 |
| H10 | 6.1 | 26.9 | -214.1 |
| H11 | 26.9 | -138.6 | -150.9 |

Bonds of each atom but hydrogen, with their lengths:
S1: C2 179.1, H6 133.7
C2: S1 179.1, C3 153.4, O5 143.9, H7 109.1
C3: C2 153.4, C4 153.2, H8 108.5, H9 108.5
C4: C3 153.2, O5 144.8, H10 109.0, H11 108.8
O5: C2 143.9, C4 144.8

SMILES: S[C@@H]1CCO1

| atom | x (pm) | y (pm) | z (pm) |
| --- | --- | --- | --- |
| C1 | -154.8 | 96.0 | 217.5 |
| C2 | -267.0 | 25.6 | 230.1 |
| C3 | -324.3 | -66.4 | 125.9 |
| N4 | -251.6 | -66.3 | 1.3 |
| C5 | -153.1 | -155.2 | -23.4 |
| O6 | -126.1 | -250.3 | 47.8 |
| C7 | -70.4 | -125.6 | -149.1 |
| N8 | -147.2 | -47.4 | -245.4 |
| C9 | 53.4 | -51.0 | -103.9 |
| C10 | 153.6 | -121.1 | -36.9 |
| C11 | 266.2 | -55.3 | 10.4 |
| C12 | 279.2 | 81.7 | -9.5 |
| C13 | 401.5 | 154.7 | 37.1 |
| F14 | 370.1 | 268.4 | 100.6 |
| F15 | 475.8 | 81.8 | 120.6 |
| F16 | 480.5 | 189.3 | -65.8 |
| C17 | 179.9 | 152.6 | -75.9 |
| C18 | 67.0 | 86.5 | -122.6 |
| H19 | -119.6 | 158.9 | 297.9 |
| H20 | -94.7 | 91.7 | 127.6 |
| H21 | -323.8 | 31.2 | 322.2 |
| H22 | -428.1 | -39.5 | 106.3 |
| H23 | -323.5 | -168.7 | 163.3 |
| H24 | -258.6 | 11.3 | -62.5 |
| H25 | -39.5 | -223.6 | -186.6 |
| H26 | -221.5 | -104.0 | -284.1 |
| H27 | -87.8 | -19.6 | -322.5 |
| H28 | 141.6 | -227.2 | -20.0 |
| H29 | 343.1 | -109.9 | 62.9 |
| H30 | 190.2 | 259.3 | -90.3 |
| H31 | -11.0 | 142.1 | -172.4 |

Bonds of each atom but hydrogen, with their lengths:
C1: C2 133.1, H19 108.0, H20 108.2
C2: C1 133.1, C3 150.3, H21 108.4
C3: C2 150.3, N4 144.3, H22 109.0, H23 108.9
N4: C3 144.3, C5 135.0, H24 100.7
C5: N4 135.0, O6 121.8, C7 153.3
O6: C5 121.8
C7: C5 153.3, N8 145.9, C9 151.4, H25 109.4
N8: C7 145.9, H26 101.1, H27 101.2
C9: C7 151.4, C10 139.4, C18 139.4
C10: C9 139.4, C11 138.7, H28 108.1
C11: C10 138.7, C12 139.0, H29 107.9
C12: C11 139.0, C13 149.9, C17 138.9
C13: C12 149.9, F14 134.0, F15 133.4, F16 134.3
F14: C13 134.0
F15: C13 133.4
F16: C13 134.3
C17: C12 138.9, C18 138.9, H30 108.2
C18: C9 139.4, C17 138.9, H31 108.0

Double bonds: C1=C2, C5=O6
Aromatic bonds: C9:C10, C9:C18, C10:C11, C11:C12, C12:C17, C17:C18

C7 [C@@H]: H25, N8, C9 clockwise seen from C5

SMILES: C=CCNC(=O)[C@@H](N)c1ccc(C(F)(F)F)cc1

| atom | x (pm) | y (pm) | z (pm) |
| --- | --- | --- | --- |
| C1 | -284.1 | 38.9 | -109.9 |
| S2 | -183.8 | -89.2 | -32.5 |
| C3 | -36.9 | -72.6 | -134.0 |
| O4 | 33.7 | 49.3 | -116.8 |
| C5 | 110.0 | 61.6 | -6.3 |
| C6 | 125.9 | -25.2 | 93.8 |
| C7 | 218.3 | 9.0 | 204.0 |
| F8 | 153.0 | 9.5 | 323.6 |
| F9 | 316.5 | -84.9 | 215.7 |
| H10 | -236.5 | 135.9 | -99.6 |
| H11 | -301.0 | 16.0 | -214.9 |
| H12 | -379.4 | 40.0 | -57.8 |
| H13 | 27.7 | -157.7 | -112.4 |
| H14 | -65.2 | -73.8 | -238.9 |
| H15 | 162.2 | 156.4 | -7.1 |
| H16 | 73.7 | -119.2 | 101.5 |
| H17 | 266.2 | 106.1 | 191.5 |

Bonds of each atom but hydrogen, with their lengths:
C1: S2 180.2, H10 108.5, H11 108.8, H12 108.6
S2: C1 180.2, C3 179.3
C3: S2 179.3, O4 141.9, H13 109.0, H14 108.7
O4: C3 141.9, C5 134.8
C5: O4 134.8, C6 133.4, H15 108.2
C6: C5 133.4, C7 147.8, H16 107.8
C7: C6 147.8, F8 136.3, F9 136.4, H17 109.0
F8: C7 136.3
F9: C7 136.4

Double bond: C5=C6

C5=C6 E: O4 and C7 on opposite sides

SMILES: CSCO/C=C/C(F)F

| atom | x (pm) | y (pm) | z (pm) |
| --- | --- | --- | --- |
| O1 | 114.1 | -282.8 | 152.7 |
| C2 | 93.7 | -348.3 | 53.7 |
| O3 | 191.3 | -415.5 | -10.3 |
| C4 | -40.0 | -368.4 | -12.0 |
| C5 | -142.2 | -266.4 | 35.0 |
| N6 | -109.3 | -136.0 | -19.8 |
| C7 | -74.8 | -46.2 | 63.1 |
| C8 | -37.0 | 89.2 | 19.8 |
| C9 | -46.8 | 127.8 | -114.2 |
| C10 | -10.6 | 255.6 | -152.9 |
| C11 | 35.8 | 343.7 | -55.9 |
| N12 | 74.7 | 479.4 | -96.6 |
| O13 | 63.0 | 508.6 | -214.6 |
| O14 | 116.5 | 554.7 | -9.8 |
| C15 | 46.6 | 308.7 | 77.5 |
| C16 | 9.4 | 180.1 | 114.8 |
| H17 | 272.5 | -399.5 | 39.5 |
| H18 | -72.9 | -469.6 | 12.4 |
| H19 | -27.2 | -364.0 | -120.1 |
| H20 | -146.0 | -265.3 | 144.3 |
| H21 | -240.2 | -294.9 | -3.2 |
| H22 | -70.2 | -65.8 | 170.6 |
| H23 | -83.1 | 56.1 | -186.4 |
| H24 | -17.3 | 288.3 | -255.4 |
| H25 | 83.1 | 380.6 | 149.1 |
| H26 | 16.9 | 149.9 | 218.4 |

Bonds of each atom but hydrogen, with their lengths:
O1: C2 120.4
C2: O1 120.4, O3 134.7, C4 150.3
O3: C2 134.7, H17 96.6
C4: C2 150.3, C5 151.8, H18 109.2, H19 108.9
C5: C4 151.8, N6 145.2, H20 109.4, H21 109.0
N6: C5 145.2, C7 127.0
C7: N6 127.0, C8 147.1, H22 109.4
C8: C7 147.1, C9 139.8, C16 139.4
C9: C8 139.8, C10 138.4, H23 108.0
C10: C9 138.4, C11 139.0, H24 107.8
C11: C10 139.0, N12 146.9, C15 138.3
N12: C11 146.9, O13 122.1, O14 122.3
O13: N12 122.1
O14: N12 122.3
C15: C11 138.3, C16 139.0, H25 107.8
C16: C8 139.4, C15 139.0, H26 108.2

Double bonds: O1=C2, N6=C7, N12=O13
Aromatic bonds: C8:C9, C8:C16, C9:C10, C10:C11, C11:C15, C15:C16

N6=C7 E: C5 and C8 on opposite sides

SMILES: O=C(O)CC/N=C/c1ccc([N+](=O)[O-])cc1

| atom | x (pm) | y (pm) | z (pm) |
| --- | --- | --- | --- |
| F1 | 205.2 | -102.4 | -125.2 |
| C2 | 129.0 | -104.5 | -234.7 |
| F3 | 199.3 | -46.7 | -331.9 |
| F4 | 106.0 | -230.0 | -267.5 |
| O5 | 9.6 | -44.9 | -214.2 |
| C6 | 13.5 | 92.2 | -180.1 |
| Cl7 | -11.4 | 191.3 | -326.4 |
| C8 | -96.9 | 118.4 | -79.7 |
| C9 | -69.0 | 48.7 | 50.7 |
| C10 | 7.9 | 111.6 | 148.5 |
| C11 | 38.3 | 46.5 | 267.6 |
| C12 | -8.3 | -82.5 | 290.0 |
| C13 | -85.3 | -145.9 | 193.2 |
| C14 | -115.3 | -80.7 | 74.1 |
| H15 | 111.3 | 118.7 | -140.8 |
| H16 | -190.6 | 84.6 | -123.7 |
| H17 | -103.4 | 226.2 | -65.1 |
| H18 | 43.8 | 212.4 | 131.7 |
| H19 | 97.8 | 96.6 | 342.6 |
| H20 | 15.2 | -133.4 | 382.5 |
| H21 | -121.9 | -246.2 | 210.1 |
| H22 | -174.6 | -130.4 | -1.4 |

Bonds of each atom but hydrogen, with their lengths:
F1: C2 133.4
C2: F1 133.4, F3 133.2, F4 131.7, O5 135.0
F3: C2 133.2
F4: C2 131.7
O5: C2 135.0, C6 141.3
C6: O5 141.3, Cl7 178.5, C8 151.5, H15 108.7
Cl7: C6 178.5
C8: C6 151.5, C9 150.5, H16 108.9, H17 109.0
C9: C8 150.5, C10 139.4, C14 139.4
C10: C9 139.4, C11 139.1, H18 108.3
C11: C10 139.1, C12 139.0, H19 108.1
C12: C11 139.0, C13 139.0, H20 108.2
C13: C12 139.0, C14 139.1, H21 108.1
C14: C9 139.4, C13 139.1, H22 108.1

Aromatic bonds: C9:C10, C9:C14, C10:C11, C11:C12, C12:C13, C13:C14

C6 [C@@H]: H15, Cl7, C8 clockwise seen from O5

SMILES: FC(F)(F)O[C@@H](Cl)Cc1ccccc1

| atom | x (pm) | y (pm) | z (pm) |
| --- | --- | --- | --- |
| C1 | -66.5 | -238.1 | -323.1 |
| C2 | -82.4 | -109.6 | -292.6 |
| C3 | -97.1 | -53.5 | -154.7 |
| O4 | -91.5 | -163.6 | -61.1 |
| C5 | -154.3 | -144.2 | 55.9 |
| O6 | -218.1 | -45.8 | 83.5 |
| C7 | -134.4 | -262.3 | 147.1 |
| C8 | -207.2 | -245.4 | 277.0 |
| C9 | -139.6 | -192.3 | 394.7 |
| O10 | -165.3 | -332.7 | 381.8 |
| C11 | 9.5 | 47.7 | -121.4 |
| C12 | -23.8 | 168.4 | -61.6 |
| C13 | 74.1 | 261.9 | -27.8 |
| C14 | 207.7 | 233.1 | -54.0 |
| O15 | 311.1 | 316.1 | -25.1 |
| C16 | 279.1 | 439.8 | 35.6 |
| C17 | 242.5 | 111.5 | -113.7 |
| C18 | 144.2 | 20.4 | -147.2 |
| H19 | -56.7 | -269.2 | -426.0 |
| H20 | -63.1 | -314.1 | -246.5 |
| H21 | -84.8 | -34.8 | -371.0 |
| H22 | -194.7 | -5.9 | -144.4 |
| H23 | -27.6 | -275.0 | 165.2 |
| H24 | -168.1 | -352.2 | 95.2 |
| H25 | -314.5 | -232.3 | 270.0 |
| H26 | -35.3 | -164.3 | 387.3 |
| H27 | -197.3 | -142.3 | 471.3 |
| H28 | -127.4 | 189.5 | -38.9 |
| H29 | 44.8 | 354.7 | 18.5 |
| H30 | 373.4 | 491.2 | 50.3 |
| H31 | 214.6 | 499.8 | -28.9 |
| H32 | 230.2 | 424.9 | 132.0 |
| H33 | 346.8 | 91.6 | -133.2 |
| H34 | 171.6 | -73.1 | -194.2 |

Bonds of each atom but hydrogen, with their lengths:
C1: C2 133.0, H19 107.9, H20 108.0
C2: C1 133.0, C3 149.6, H21 108.4
C3: C2 149.6, O4 144.6, C11 150.7, H22 109.1
O4: C3 144.6, C5 134.2
C5: O4 134.2, O6 120.5, C7 150.5
O6: C5 120.5
C7: C5 150.5, C8 149.9, H23 109.1, H24 109.1
C8: C7 149.9, C9 145.7, O10 142.7, H25 108.3
C9: C8 145.7, O10 143.3, H26 108.2, H27 108.2
O10: C8 142.7, C9 143.3
C11: C3 150.7, C12 138.8, C18 139.8
C12: C11 138.8, C13 139.5, H28 108.1
C13: C12 139.5, C14 139.2, H29 107.8
C14: C13 139.2, O15 135.7, C17 139.9
O15: C14 135.7, C16 141.5
C16: O15 141.5, H30 108.4, H31 109.2, H32 109.1
C17: C14 139.9, C18 138.1, H33 108.0
C18: C11 139.8, C17 138.1, H34 108.2

Double bonds: C1=C2, C5=O6
Aromatic bonds: C11:C12, C11:C18, C12:C13, C13:C14, C14:C17, C17:C18

C3 [C@@H]: H22, O4, C11 clockwise seen from C2

SMILES: C=C[C@@H](OC(=O)C[C@@H]1CO1)c1ccc(OC)cc1

| atom | x (pm) | y (pm) | z (pm) |
| --- | --- | --- | --- |
| O1 | -192.1 | 101.4 | 262.7 |
| C2 | -213.8 | -16.7 | 250.3 |
| O3 | -229.0 | -98.9 | 355.2 |
| C4 | -226.7 | -89.1 | 119.3 |
| C5 | -213.4 | 5.7 | 1.4 |
| N6 | -83.9 | 70.6 | -2.0 |
| C7 | 19.3 | 19.6 | -71.3 |
| O8 | 8.2 | -83.3 | -138.0 |
| C9 | 148.7 | 97.8 | -64.2 |
| C10 | 273.1 | 11.8 | -88.6 |
| C11 | 306.4 | -9.4 | -235.4 |
| O12 | 410.2 | 27.6 | -283.6 |
| O13 | 213.7 | -71.7 | -308.4 |
| H14 | -219.0 | -44.9 | 434.7 |
| H15 | -322.9 | -140.3 | 117.7 |
| H16 | -150.0 | -166.7 | 115.1 |
| H17 | -224.9 | -49.4 | -91.5 |
| H18 | -289.8 | 82.9 | 6.5 |
| H19 | -68.1 | 146.1 | 62.3 |
| H20 | 155.8 | 145.6 | 33.6 |
| H21 | 142.9 | 178.3 | -137.8 |
| H22 | 359.9 | 59.9 | -44.6 |
| H23 | 260.0 | -85.6 | -41.2 |
| H24 | 135.6 | -91.3 | -252.2 |

Bonds of each atom but hydrogen, with their lengths:
O1: C2 120.7
C2: O1 120.7, O3 134.1, C4 150.2
O3: C2 134.1, H14 96.6
C4: C2 150.2, C5 151.9, H15 109.0, H16 109.2
C5: C4 151.9, N6 144.9, H17 108.6, H18 108.7
N6: C5 144.9, C7 134.4, H19 100.4
C7: N6 134.4, O8 123.1, C9 151.4
O8: C7 123.1
C9: C7 151.4, C10 153.2, H20 109.1, H21 109.2
C10: C9 153.2, C11 152.0, H22 108.6, H23 109.1
C11: C10 152.0, O12 120.3, O13 133.4
O12: C11 120.3
O13: C11 133.4, H24 98.2

Double bonds: O1=C2, C7=O8, C11=O12

SMILES: O=C(O)CCNC(=O)CCC(=O)O